Relaxed molecules: calculated positions (bohr); atoms in the order of the SMILES, hydrogens last

## NCOC(=O)COc1ccccc1

atom x y z
N1 -4.071 1.243 5.075
C2 -1.709 2.432 4.710
O3 -1.190 2.748 2.011
C4 1.104 3.610 1.470
O5 2.665 4.237 3.009
C6 1.578 3.806 -1.356
O7 0.065 2.222 -2.853
C8 0.468 -0.320 -2.646
C9 2.312 -1.412 -1.123
C10 2.539 -4.037 -1.064
C11 0.964 -5.561 -2.498
C12 -0.870 -4.441 -4.021
C13 -1.123 -1.836 -4.100
H14 -4.114 -0.494 4.284
H15 -5.506 2.275 4.357
H16 -0.190 1.300 5.498
H17 -1.687 4.297 5.568
H18 1.124 5.728 -1.932
H19 3.590 3.491 -1.674
H20 3.569 -0.278 0.017
H21 3.973 -4.877 0.126
H22 1.156 -7.592 -2.435
H23 -2.109 -5.604 -5.158
H24 -2.535 -0.935 -5.265

Bonds of each atom but hydrogen, with their lengths:
N1: C2 2.669, H14 1.909, H15 1.908
C2: N1 2.669, O3 2.767, H16 2.052, H17 2.053
O3: C2 2.767, C4 2.510
C4: O3 2.510, O5 2.280, C6 2.872
O5: C4 2.280
C6: C4 2.872, O7 2.653, H18 2.057, H19 2.061
O7: C6 2.653, C8 2.582
C8: O7 2.582, C9 2.629, C13 2.635
C9: C8 2.629, C10 2.635, H20 2.041
C10: C9 2.635, C11 2.619, H21 2.044
C11: C10 2.619, C12 2.634, H22 2.041
C12: C11 2.634, C13 2.618, H23 2.045
C13: C8 2.635, C12 2.618, H24 2.040

Double bond: C4=O5
Aromatic bonds: C8:C9, C8:C13, C9:C10, C10:C11, C11:C12, C12:C13

Angles: N1–C2–O3 111°, C2–O3–C4 115°, O3–C4–O5 125°, O3–C4–C6 113°, O5–C4–C6 122°, C4–C6–O7 115°, C6–O7–C8 117°, O7–C8–C9 124°, O7–C8–C13 115°, C9–C8–C13 120°, C8–C9–C10 119°, C9–C10–C11 121°, C10–C11–C12 119°, C11–C12–C13 121°, C8–C13–C12 120°

## C=C(C)CC[C@H](Cl)OC

atom x y z
C1 1.131 -0.379 -3.959
C2 -0.980 -0.919 -2.690
C3 -2.110 -3.520 -2.700
C4 -2.335 1.059 -1.160
C5 -2.320 0.512 1.685
C6 0.339 0.336 2.696
Cl7 0.218 -0.550 6.029
O8 1.528 2.620 2.381
C9 4.176 2.523 2.791
H10 1.923 1.506 -3.934
H11 2.103 -1.799 -5.061
H12 -4.050 -3.464 -3.399
H13 -2.180 -4.315 -0.799
H14 -1.026 -4.799 -3.888
H15 -1.479 2.898 -1.497
H16 -4.304 1.164 -1.775
H17 -3.293 -1.254 2.103
H18 -3.296 2.014 2.701
H19 1.414 -1.194 1.823
H20 5.044 1.114 1.556
H21 4.592 2.067 4.756
H22 4.910 4.384 2.338

Bonds of each atom but hydrogen, with their lengths:
C1: C2 2.522, H10 2.045, H11 2.043
C2: C1 2.522, C3 2.836, C4 2.844
C3: C2 2.836, H12 2.063, H13 2.062, H14 2.055
C4: C2 2.844, C5 2.897, H15 2.056, H16 2.065
C5: C4 2.897, C6 2.850, H17 2.059, H18 2.059
C6: C5 2.850, Cl7 3.451, O8 2.594, H19 2.064
Cl7: C6 3.451
O8: C6 2.594, C9 2.681
C9: O8 2.681, H20 2.065, H21 2.060, H22 2.051

Double bond: C1=C2

Angles: C1–C2–C3 122°, C1–C2–C4 121°, C3–C2–C4 117°, C2–C4–C5 113°, C4–C5–C6 111°, C5–C6–Cl7 109°, C5–C6–O8 109°, Cl7–C6–O8 111°, C6–O8–C9 114°

## C1=C[C@H](c2ccncc2)CCC1

atom x y z
C1 2.576 4.048 0.352
C2 2.131 1.779 1.361
C3 -0.376 0.437 1.185
C4 -0.055 -2.345 0.657
C5 -1.549 -4.146 1.852
C6 -1.239 -6.685 1.254
N7 0.434 -7.537 -0.430
C8 1.863 -5.797 -1.574
C9 1.692 -3.221 -1.106
C10 -2.051 1.663 -0.837
C11 -2.036 4.529 -0.570
C12 0.613 5.563 -1.025
H13 4.444 4.863 0.539
H14 3.628 0.812 2.367
H15 -1.336 0.606 3.012
H16 -2.939 -3.586 3.244
H17 -2.390 -8.105 2.174
H18 3.219 -6.507 -2.931
H19 2.917 -1.916 -2.094
H20 -3.963 0.907 -0.698
H21 -1.323 1.143 -2.699
H22 -2.651 5.034 1.337
H23 -3.373 5.381 -1.885
H24 0.730 7.535 -0.436
H25 1.037 5.547 -3.050

Bonds of each atom but hydrogen, with their lengths:
C1: C2 2.523, C12 2.836, H13 2.047
C2: C1 2.523, C3 2.849, H14 2.046
C3: C2 2.849, C4 2.850, C10 2.898, H15 2.071
C4: C3 2.850, C5 2.627, C9 2.632
C5: C4 2.627, C6 2.627, H16 2.045
C6: C5 2.627, N7 2.522, H17 2.046
N7: C6 2.522, C8 2.526
C8: N7 2.526, C9 2.624, H18 2.046
C9: C4 2.632, C8 2.624, H19 2.044
C10: C3 2.898, C11 2.878, H20 2.061, H21 2.066
C11: C10 2.878, C12 2.880, H22 2.066, H23 2.060
C12: C1 2.836, C11 2.880, H24 2.061, H25 2.069

Double bond: C1=C2
Aromatic bonds: C4:C5, C4:C9, C5:C6, C6:N7, N7:C8, C8:C9

Angles: C2–C1–C12 124°, C1–C2–C3 124°, C2–C3–C4 112°, C2–C3–C10 111°, C4–C3–C10 110°, C3–C4–C5 121°, C3–C4–C9 122°, C5–C4–C9 117°, C4–C5–C6 119°, C5–C6–N7 124°, C6–N7–C8 116°, N7–C8–C9 124°, C4–C9–C8 119°, C3–C10–C11 111°, C10–C11–C12 110°, C1–C12–C11 112°